## Reaction enthalpies from bond strengths, computed (gas phase, 298.15 K, bond dissociation enthalpies in kcal/mol, ±0.5 kcal/mol)

O=[N+]([O-])c1ccc(C=CCS)cc1 + [H][H] -> O=[NH+][O-] + SCC=Cc1ccccc1: ΔH -5.2 kcal/mol
  broken: N-C in O=[N+]([O-])c1ccc(C=CCS)cc1 74.1, H-H in [H][H] 104.1
  formed: N-H in O=[NH+][O-] 70.4, C-H in SCC=Cc1ccccc1 113.0

O=C(Cl)C1CC1 + CCl -> CC(=O)C1CC1 + ClCl: ΔH 25.1 kcal/mol
  broken: C-Cl in O=C(Cl)C1CC1 84.5, C-Cl in CCl 83.6
  formed: C-C in CC(=O)C1CC1 85.2, Cl-Cl in ClCl 57.8